Conformers, computed (gas phase, atoms numbered as in the SMILES, hydrogens last, ±0.4 kJ/mol)

**CCc1ccc(-c2ccc(Cl)cc2)o1**

| conformer | shape | energy above the lowest (kJ/mol) |
| --- | --- | --- |
| 1 | C1-C2-C3-C4 -2°; C5-C6-C7-C8 174° | 0.00 |
| 2 | C1-C2-C3-C4 -117°; C5-C6-C7-C8 3° | 0.06 |

**N[C@@H](OC(F)(F)F)C(=O)NCC1CC1**

| conformer | shape | energy above the lowest (kJ/mol) |
| --- | --- | --- |
| 1 | H15-N1-C2-O3 97°; N1-C2-O3-C4 -91°; C2-O3-C4-F5 172°; N1-C2-C8-O9 36°; C2-C8-N10-C11 178°; hydrogen bond N1-H···O9 2.18 Å | 0.00 |
| 2 | H15-N1-C2-O3 69°; N1-C2-O3-C4 -98°; C2-O3-C4-F5 -64°; N1-C2-C8-O9 -156°; C2-C8-N10-C11 -180° | 3.40 |
| 3 | H15-N1-C2-O3 63°; N1-C2-O3-C4 -148°; C2-O3-C4-F5 65°; N1-C2-C8-O9 88°; C2-C8-N10-C11 -176° | 4.28 |
| 4 | H15-N1-C2-O3 70°; N1-C2-O3-C4 -96°; C2-O3-C4-F5 -64°; N1-C2-C8-O9 -158°; C2-C8-N10-C11 176° | 5.64 |
| 5 | H15-N1-C2-O3 -61°; N1-C2-O3-C4 -144°; C2-O3-C4-F5 -175°; N1-C2-C8-O9 84°; C2-C8-N10-C11 177° | 7.16 |